## Acidities of Nc1ncccc1F, computed (gas phase, 298.15 K, ±0.02 eV)

| ion formed | atom | deprotonation enthalpy (eV) |
| --- | --- | --- |
| [NH-]c1ncccc1F | N | 15.604 |